Bond strengths (computed, gas phase, 298.15 K, ±0.6 kcal/mol)

CCCOC(=O)c1cccc(F)c1

bond  radicals formed                                   bond dissociation enthalpy (kcal/mol)
C-C   ethyl radical ([CH2]C) + [CH2]OC(=O)c1cccc(F)c1   89.4
C-O   [CH2]CC + [O]C(=O)c1cccc(F)c1                     90.6
C-C   methyl radical ([CH3]) + [CH2]COC(=O)c1cccc(F)c1  91.0
C-H   CC[CH]OC(=O)c1cccc(F)c1 + hydrogen atom ([H])     98.1
C-H   C[CH]COC(=O)c1cccc(F)c1 + hydrogen atom ([H])     99.5
C-O   CCC[O] + O=[C]c1cccc(F)c1                         101.0
C-H   [CH2]CCOC(=O)c1cccc(F)c1 + hydrogen atom ([H])    101.8
C-C   CCCO[C]=O + Fc1c[c]ccc1                           107.2
C-H   CCCOC(=O)c1c[c]cc(F)c1 + hydrogen atom ([H])      113.3
C-H   CCCOC(=O)c1[c]ccc(F)c1 + hydrogen atom ([H])      114.7
C-H   CCCOC(=O)c1cc[c]c(F)c1 + hydrogen atom ([H])      115.3
C-H   CCCOC(=O)c1[c]c(F)ccc1 + hydrogen atom ([H])      116.2
C-F   CCCOC(=O)c1c[c]ccc1 + fluorine atom ([F])         126.4

CCCOC(=O)c1cccc(N)c1

bond  radicals formed                                   bond dissociation enthalpy (kcal/mol)
C-C   ethyl radical ([CH2]C) + [CH2]OC(=O)c1cccc(N)c1   89.0
C-O   [CH2]CC + Nc1cccc(C([O])=O)c1                     89.6
C-C   methyl radical ([CH3]) + [CH2]COC(=O)c1cccc(N)c1  90.9
N-H   CCCOC(=O)c1cccc([NH])c1 + hydrogen atom ([H])     91.8
C-H   CC[CH]OC(=O)c1cccc(N)c1 + hydrogen atom ([H])     97.9
C-H   C[CH]COC(=O)c1cccc(N)c1 + hydrogen atom ([H])     99.5
C-O   CCC[O] + Nc1cccc([C]=O)c1                         100.3
C-H   [CH2]CCOC(=O)c1cccc(N)c1 + hydrogen atom ([H])    101.7
C-N   CCCOC(=O)c1c[c]ccc1 + amino radical ([NH2])       104.5
C-C   CCCO[C]=O + Nc1c[c]ccc1                           107.4
C-H   CCCOC(=O)c1c[c]cc(N)c1 + hydrogen atom ([H])      112.7
C-H   CCCOC(=O)c1cc[c]c(N)c1 + hydrogen atom ([H])      113.2
C-H   CCCOC(=O)c1[c]c(N)ccc1 + hydrogen atom ([H])      114.3
C-H   CCCOC(=O)c1[c]ccc(N)c1 + hydrogen atom ([H])      114.6